Acidities, computed (isolated molecules, 298.15 K, machine-learned potential, ±3 kJ/mol)

N#CCCC(=N)OCC(=O)O:

| ion formed | atom | deprotonation enthalpy (kJ/mol) |
| --- | --- | --- |
| N#CCCC(=N)OCC(=O)[O-] | O | 1386.3 |
| N#CCCC(=N)O[CH-]C(=O)O | C | 1486.5 |
| N#C[CH-]CC(=N)OCC(=O)O | C | 1513.8 |

O=C(O)CCCC(Br)c1ccccc1:

| ion formed | atom | deprotonation enthalpy (kJ/mol) |
| --- | --- | --- |
| O=C([O-])CCCC(Br)c1ccccc1 | O | 1418.2 |
| O=C(O)[CH-]CCC(Br)c1ccccc1 | C | 1511.5 |

CCOc1cc(CN)oc1S(=O)(=O)Nc1nc(S(N)(=O)=O)n[nH]1:

| ion formed | atom | deprotonation enthalpy (kJ/mol) |
| --- | --- | --- |
| CCOc1cc(CN)oc1S(=O)(=O)[N-]c1nc(S(N)(=O)=O)n[nH]1 | N | 1320.1 |
| CCOc1cc(CN)oc1S(=O)(=O)Nc1nc(S(N)(=O)=O)n[n-]1 | N | 1334.1 |
| CCOc1cc(CN)oc1S(=O)(=O)Nc1nc(S([NH-])(=O)=O)n[nH]1 | N | 1387.5 |

NCCC(=O)C(=O)Cc1ccc(N)cc1:

| ion formed | atom | deprotonation enthalpy (kJ/mol) |
| --- | --- | --- |
| NCCC(=O)C(=O)[CH-]c1ccc(N)cc1 | C | 1431.7 |
| NC[CH-]C(=O)C(=O)Cc1ccc(N)cc1 | C | 1465.0 |
| [NH-]c1ccc(CC(=O)C(=O)CCN)cc1 | N | 1484.3 |

COc1ccc(-c2cccc(CN)c2)cc1:

| ion formed | atom | deprotonation enthalpy (kJ/mol) |
| --- | --- | --- |
| COc1ccc(-c2cccc(C[NH-])c2)cc1 | N | 1630.4 |